Conformers of O/N=C\[C@]12CCC[C@]13CCC[C@@H]3NC[C@@H]2/N=N/c1nsc(Br)n1, calculated (gas phase, atoms numbered as in the SMILES, hydrogens last, ±0.4 kJ/mol)

conformer	shape	ΔE (kJ/mol)
1	H24-O1-N2-C3 -176°; N2-C3-C4-C5 -64°; C14-C15-N16-N17 115°; N16-N17-C18-N19 174°; C3 on C4 equatorial; C5 on C4 axial; C7 on C8 equatorial; C9 on C8 axial; C11 on C12 equatorial; N16 on C15 axial	0.00
2	H24-O1-N2-C3 -174°; N2-C3-C4-C5 -67°; C14-C15-N16-N17 112°; N16-N17-C18-N19 -171°; C3 on C4 equatorial; C5 on C4 axial; C7 on C8 equatorial; C9 on C8 axial; C11 on C12 equatorial; N16 on C15 axial	0.95
3	H24-O1-N2-C3 -175°; N2-C3-C4-C5 -65°; C14-C15-N16-N17 107°; N16-N17-C18-N19 37°; C3 on C4 equatorial; C5 on C4 axial; C7 on C8 equatorial; C9 on C8 axial; C11 on C12 equatorial; N16 on C15 axial	2.36
4	H24-O1-N2-C3 -178°; N2-C3-C4-C5 -64°; C14-C15-N16-N17 90°; N16-N17-C18-N19 169°; C3 on C4 equatorial; C5 on C4 axial; C7 on C8 equatorial; C9 on C8 axial; C11 on C12 equatorial; N16 on C15 axial	2.78
5	H24-O1-N2-C3 -175°; N2-C3-C4-C5 -63°; C14-C15-N16-N17 119°; N16-N17-C18-N19 -35°; C3 on C4 equatorial; C5 on C4 axial; C7 on C8 equatorial; C9 on C8 axial; C11 on C12 equatorial; N16 on C15 axial	2.88